Enthalpies of homolysis (computed, isolated molecules, 298.15 K, ±0.02 eV):

C#CCNC(=O)Cc1ccccc1

bond: radicals formed | enthalpy of homolysis (eV)
- C-C: [C]#C + [CH2]NC(=O)Cc1ccccc1 | 5.034
- C-N: C#C[CH2] + [NH]C(=O)Cc1ccccc1 | 3.628
- C-N: C#CC[NH] + O=[C]Cc1ccccc1 | 4.254
- C-C: C#CCN[C]=O + [CH2]c1ccccc1 | 3.334
- C-C: C#CCNC([CH2])=O + [c]1ccccc1 | 4.343
- C-H: [C]#CCNC(=O)Cc1ccccc1 + [H] | 5.793
- C-H: C#C[CH]NC(=O)Cc1ccccc1 + [H] | 3.558
- N-H: C#CC[N]C(=O)Cc1ccccc1 + [H] | 4.725
- C-H: C#CCNC(=O)[CH]c1ccccc1 + [H] | 3.855
- C-H: C#CCNC(=O)Cc1[c]cccc1 + [H] | 4.892
- C-H: C#CCNC(=O)Cc1c[c]ccc1 + [H] | 4.891
- C-H: C#CCNC(=O)Cc1cc[c]cc1 + [H] | 4.903

C=C(C)CC(=O)NCC1CC1

- C-C: C=[C]CC(=O)NCC1CC1 + [CH3] | 4.351
- C-C: C=[C]C + [CH2]C(=O)NCC1CC1 | 4.183
- C-C: [CH2]C(=C)C + O=[C]NCC1CC1 | 3.279
- C-N: C=C(C)C[C]=O + [NH]CC1CC1 | 4.244
- C-N: C=C(C)CC([NH])=O + [CH2]C1CC1 | 4.129
- C-C: [CH2]NC(=O)CC(=C)C + [CH]1CC1 | 4.017
- C-H: [CH]=C(C)CC(=O)NCC1CC1 + [H] | 4.864
- C-H: [CH2]C(=C)CC(=O)NCC1CC1 + [H] | 3.875
- C-H: C=C(C)[CH]C(=O)NCC1CC1 + [H] | 3.836
- N-H: C=C(C)CC(=O)[N]CC1CC1 + [H] | 4.715
- C-H: C=C(C)CC(=O)N[CH]C1CC1 + [H] | 3.999
- C-H: C=C(C)CC(=O)NC[C]1CC1 + [H] | 4.623
- C-H: C=C(C)CC(=O)NCC1[CH]C1 + [H] | 4.723

C=C(C)CC(=O)NCCCl

- C-C: C=[C]CC(=O)NCCCl + [CH3] | 4.366
- C-C: C=[C]C + [CH2]C(=O)NCCCl | 4.181
- C-C: [CH2]C(=C)C + O=[C]NCCCl | 3.335
- C-N: C=C(C)C[C]=O + [NH]CCCl | 4.297
- C-N: C=C(C)CC([NH])=O + [CH2]CCl | 4.274
- C-C: [CH2]NC(=O)CC(=C)C + [CH2]Cl | 3.626
- C-Cl: [CH2]CNC(=O)CC(=C)C + [Cl] | 3.767
- C-H: [CH]=C(C)CC(=O)NCCCl + [H] | 4.870
- C-H: [CH2]C(=C)CC(=O)NCCCl + [H] | 3.881
- C-H: C=C(C)[CH]C(=O)NCCCl + [H] | 3.828
- N-H: C=C(C)CC(=O)[N]CCCl + [H] | 4.795
- C-H: C=C(C)CC(=O)N[CH]CCl + [H] | 4.013
- C-H: C=C(C)CC(=O)NC[CH]Cl + [H] | 4.304

C=C(C)CC(=O)NCN

- C-C: C=[C]CC(=O)NCN + [CH3] | 4.341
- C-C: C=[C]C + [CH2]C(=O)NCN | 4.157
- C-C: [CH2]C(=C)C + NCN[C]=O | 3.273
- C-N: C=C(C)C[C]=O + [NH]CN | 4.238
- C-N: C=C(C)CC([NH])=O + [CH2]N | 4.066
- C-N: [CH2]NC(=O)CC(=C)C + [NH2] | 3.587
- C-H: [CH]=C(C)CC(=O)NCN + [H] | 4.862
- C-H: [CH2]C(=C)CC(=O)NCN + [H] | 3.925
- C-H: C=C(C)[CH]C(=O)NCN + [H] | 3.867
- N-H: C=C(C)CC(=O)[N]CN + [H] | 4.747
- C-H: C=C(C)CC(=O)N[CH]N + [H] | 4.053
- N-H: C=C(C)CC(=O)NC[NH] + [H] | 4.421